**Computed acidities (isolated molecules, 298.15 K, from a machine-learned potential, ±1.9 kJ/mol)**

CSC(C)CCC=O

ion formed: atom; deprotonation enthalpy (kJ/mol)
- CSC(C)C[CH-]C=O: C; 1504.9

O=C(O)CCC(=O)O

- O=C([O-])CCC(=O)O: O; 1354.1
- O=C(O)[CH-]CC(=O)O: C; 1469.5

NC(=O)CC(=O)c1cccc(-c2ccccc2)c1

- NC(=O)[CH-]C(=O)c1cccc(-c2ccccc2)c1: C; 1404.1
- [NH-]C(=O)CC(=O)c1cccc(-c2ccccc2)c1: N; 1462.7